Conformers (calculated, gas phase, atoms numbered as in the SMILES, hydrogens last, ±0.1 kcal/mol)

C1CC[C@@H]2[C@@H](C1)CCN[C@@H]1C[C@H]21

conformer,shape,energy above the lowest (kcal/mol)
1,C12 on C4 equatorial; C7 on C5 equatorial,0.00
2,C12 on C4 equatorial; C7 on C5 equatorial,0.29
3,C12 on C4 equatorial; C7 on C5 equatorial,0.70
4,C12 on C4 equatorial; C7 on C5 equatorial,1.34
5,differs in other angles,5.28

C1CC[C@@H]2[C@@H](C1)CCN[C@H]1C[C@H]21

conformer,shape,energy above the lowest (kcal/mol)
1,C12 on C4 equatorial; C7 on C5 equatorial,0.00
2,C12 on C4 equatorial; C7 on C5 equatorial,2.63
3,differs in other angles,4.11
4,differs in other angles,6.76

C1CC[C@@H]2[C@H](C1)CCN[C@@H]1C[C@@H]21

conformer,shape,energy above the lowest (kcal/mol)
1,differs in other angles,0.00
2,C12 on C4 equatorial; C7 on C5 axial,0.86
3,differs in other angles,2.70

CC(C)(C)c1cc(N)ccn1

conformer,shape,energy above the lowest (kcal/mol)
1,C1-C2-C5-C6 -1°; C6-C7-N8-H22 159°,0.00
2,C1-C2-C5-C6 -178°; C6-C7-N8-H22 158°,1.05

CC#C[C@@H](O)[C@@H](O)CB(O)O

conformer,shape,energy above the lowest (kcal/mol)
1,C3-C4-O5-H16 -35°; C3-C4-C6-O7 -64°; C4-C6-O7-H18 -47°; C4-C6-C8-B9 -177°; C6-C8-B9-O10 29°; hydrogen bond O7-H···O5 2.21 Å; hydrogen bond O10-H···O7 1.91 Å,0.00
2,C3-C4-O5-H16 -36°; C3-C4-C6-O7 -64°; C4-C6-O7-H18 -47°; C4-C6-C8-B9 -177°; C6-C8-B9-O10 27°; hydrogen bond O7-H···O5 2.21 Å; hydrogen bond O10-H···O7 1.91 Å,2.76
3,C3-C4-O5-H16 170°; C3-C4-C6-O7 -177°; C4-C6-O7-H18 172°; C4-C6-C8-B9 79°; C6-C8-B9-O10 52°; hydrogen bond O5-H···O7 2.17 Å,4.21
4,C3-C4-O5-H16 -48°; C3-C4-C6-O7 59°; C4-C6-O7-H18 -56°; C4-C6-C8-B9 69°; C6-C8-B9-O10 51°,7.54
5,C3-C4-O5-H16 -43°; C3-C4-C6-O7 64°; C4-C6-O7-H18 178°; C4-C6-C8-B9 70°; C6-C8-B9-O10 52°,9.66

CC#C[C@@H](O)[C@H](O)CB(O)O

conformer,shape,energy above the lowest (kcal/mol)
1,C3-C4-O5-H16 30°; C3-C4-C6-O7 -175°; C4-C6-O7-H18 45°; C4-C6-C8-B9 174°; C6-C8-B9-O10 -28°; hydrogen bond O7-H···O5 2.16 Å; hydrogen bond O10-H···O7 1.91 Å,0.00
2,C3-C4-O5-H16 -50°; C3-C4-C6-O7 -176°; C4-C6-O7-H18 49°; C4-C6-C8-B9 175°; C6-C8-B9-O10 153°; hydrogen bond O7-H···O5 2.15 Å; hydrogen bond O11-H···O7 1.91 Å,0.16
3,C3-C4-O5-H16 -50°; C3-C4-C6-O7 -175°; C4-C6-O7-H18 49°; C4-C6-C8-B9 176°; C6-C8-B9-O10 -28°; hydrogen bond O7-H···O5 2.15 Å; hydrogen bond O10-H···O7 1.92 Å,2.87
4,C3-C4-O5-H16 65°; C3-C4-C6-O7 -55°; C4-C6-O7-H18 -165°; C4-C6-C8-B9 -42°; C6-C8-B9-O10 69°; hydrogen bond O10-H···O5 1.98 Å,4.44